Bond dissociation enthalpies, computed (isolated molecules, 298.15 K, ±2 kJ/mol)

CN(CCN)C(=O)CC=O

bond: radicals formed | bond dissociation enthalpy (kJ/mol)
N-H: CN(CC[NH])C(=O)CC=O + [H] | 422.1
C-H: CN([CH]CN)C(=O)CC=O + [H] | 398.2
C-H: [CH2]N(CCN)C(=O)CC=O + [H] | 392.6
C-N: C[N]C(=O)CC=O + [CH2]CN | 388.1
C-H: CN(CCN)C(=O)[CH]C=O + [H] | 386.7
C-N: C[N]CCN + O=[C]CC=O | 386.1
C-H: CN(CCN)C(=O)C[C]=O + [H] | 381.4
C-H: CN(C[CH]N)C(=O)CC=O + [H] | 379.5
C-N: [CH3] + NCC[N]C(=O)CC=O | 373.1
C-N: [CH2]CN(C)C(=O)CC=O + [NH2] | 366.7
C-C: [CH2]C(=O)N(C)CCN + [CH]=O | 337.0
C-C: CN([C]=O)CCN + [CH2]C=O | 328.0
C-C: [CH2]N(C)C(=O)CC=O + [CH2]N | 320.5

COC(=O)NCSC

N-H: COC(=O)[N]CSC + [H] | 452.2
C-N: CO[C]=O + CSC[NH] | 426.3
C-O: C[O] + CSCN[C]=O | 416.7
C-H: [CH2]OC(=O)NCSC + [H] | 415.2
C-H: [CH2]SCNC(=O)OC + [H] | 395.0
C-H: COC(=O)N[CH]SC + [H] | 385.6
C-N: COC([NH])=O + [CH2]SC | 374.0
C-O: [CH3] + CSCNC([O])=O | 367.9
C-S: COC(=O)NC[S] + [CH3] | 313.9
C-S: [CH2]NC(=O)OC + C[S] | 283.9

CC(=O)OCC(=O)OC(=O)CS(C)=O

C-O: C[C]=O + CS(=O)CC(=O)OC(=O)C[O] | 429.7
C-H: [CH2]S(=O)CC(=O)OC(=O)COC(C)=O + [H] | 427.8
C-H: [CH2]C(=O)OCC(=O)OC(=O)CS(C)=O + [H] | 416.1
C-C: [CH3] + CS(=O)CC(=O)OC(=O)CO[C]=O | 410.5
C-H: CC(=O)OCC(=O)OC(=O)[CH]S(C)=O + [H] | 405.6
C-H: CC(=O)O[CH]C(=O)OC(=O)CS(C)=O + [H] | 395.2
C-O: CC(=O)OCC([O])=O + CS(=O)C[C]=O | 392.4
C-O: CC(=O)OC[C]=O + CS(=O)CC([O])=O | 392.0
C-C: [CH2]OC(C)=O + CS(=O)CC(=O)O[C]=O | 379.8
C-C: CC(=O)OCC(=O)O[C]=O + [CH2]S(C)=O | 378.8
C-O: CC([O])=O + [CH2]C(=O)OC(=O)CS(C)=O | 348.8
C-S: CC(=O)OCC(=O)OC(=O)C[S]=O + [CH3] | 237.2
C-S: [CH2]C(=O)OC(=O)COC(C)=O + C[S]=O | 205.4

CC(=O)NC=CC1CC1

C-C: [CH]=CNC(C)=O + [CH]1CC1 | 467.4
C-H: CC(=O)N[C]=CC1CC1 + [H] | 465.2
C-N: CC([NH])=O + [CH]=CC1CC1 | 460.2
C-H: CC(=O)NC=[C]C1CC1 + [H] | 453.8
C-H: CC(=O)NC=CC1[CH]C1 + [H] | 453.7
C-H: [CH2]C(=O)NC=CC1CC1 + [H] | 409.5
C-H: CC(=O)NC=C[C]1CC1 + [H] | 385.3
N-H: CC(=O)[N]C=CC1CC1 + [H] | 383.8
C-C: [CH3] + O=[C]NC=CC1CC1 | 372.7
C-N: C[C]=O + [NH]C=CC1CC1 | 339.9

N#CCC=Cc1cccc(-c2ccccc2)c1

C-C: N#CCC=Cc1c[c]ccc1 + [c]1ccccc1 | 494.0
C-C: [CH]=CCC#N + [c]1cccc(-c2ccccc2)c1 | 492.6
C-H: N#CCC=Cc1cccc(-c2cc[c]cc2)c1 + [H] | 472.8
C-H: N#CCC=Cc1cc[c]c(-c2ccccc2)c1 + [H] | 472.7
C-H: N#CCC=Cc1c[c]cc(-c2ccccc2)c1 + [H] | 471.4
C-H: N#CCC=Cc1cccc(-c2c[c]ccc2)c1 + [H] | 471.2
C-H: N#CCC=Cc1cccc(-c2[c]cccc2)c1 + [H] | 470.4
C-H: N#CCC=Cc1[c]ccc(-c2ccccc2)c1 + [H] | 469.4
C-H: N#CCC=Cc1[c]c(-c2ccccc2)ccc1 + [H] | 467.7
C-H: N#CC[C]=Cc1cccc(-c2ccccc2)c1 + [H] | 460.7
C-H: N#CCC=[C]c1cccc(-c2ccccc2)c1 + [H] | 438.7
C-C: [C]#N + [CH2]C=Cc1cccc(-c2ccccc2)c1 | 423.7
C-C: [CH2]C#N + [CH]=Cc1cccc(-c2ccccc2)c1 | 397.8
C-H: N#C[CH]C=Cc1cccc(-c2ccccc2)c1 + [H] | 323.2

NCCC=NCC(=O)O

O-H: NCCC=NCC([O])=O + [H] | 461.8
C-O: NCCC=NC[C]=O + [OH] | 457.6
N-H: [NH]CCC=NCC(=O)O + [H] | 418.8
C-H: NCC[C]=NCC(=O)O + [H] | 405.6
C-H: N[CH]CC=NCC(=O)O + [H] | 392.1
C-C: [CH2]CN + [CH]=NCC(=O)O | 389.4
C-H: NC[CH]C=NCC(=O)O + [H] | 369.1
C-N: [NH2] + [CH2]CC=NCC(=O)O | 360.9
C-H: NCCC=N[CH]C(=O)O + [H] | 351.3
C-C: [CH2]N=CCCN + O=[C]O | 332.9
C-C: [CH2]N + [CH2]C=NCC(=O)O | 299.8
C-N: [N]=CCCN + [CH2]C(=O)O | 291.6

C#CCC(=C)C=Cc1ccc(F)cc1

C-H: [C]#CCC(=C)C=Cc1ccc(F)cc1 + [H] | 558.5
C-F: C#CCC(=C)C=Cc1cc[c]cc1 + [F] | 529.9
C-C: [CH]=CC(=C)CC#C + Fc1cc[c]cc1 | 491.8
C-C: C#CC[C]=C + [CH]=Cc1ccc(F)cc1 | 483.0
C-H: C#CCC(=C)C=Cc1c[c]c(F)cc1 + [H] | 482.1
C-C: [C]#C + [CH2]C(=C)C=Cc1ccc(F)cc1 | 474.8
C-H: C#CCC(=C)C=Cc1[c]cc(F)cc1 + [H] | 473.5
C-H: [CH]=C(C=Cc1ccc(F)cc1)CC#C + [H] | 472.7
C-H: C#CCC(=C)C=[C]c1ccc(F)cc1 + [H] | 435.9
C-H: C#CCC(=C)[C]=Cc1ccc(F)cc1 + [H] | 433.4
C-H: C#C[CH]C(=C)C=Cc1ccc(F)cc1 + [H] | 341.8
C-C: C#C[CH2] + C=[C]C=Cc1ccc(F)cc1 | 318.1

C#CC1CCCC(NC(C)=O)O1

C-H: [C]#CC1CCCC(NC(C)=O)O1 + [H] | 556.0
C-C: [C]#C + CC(=O)NC1CCC[CH]O1 | 505.4
N-H: C#CC1CCCC([N]C(C)=O)O1 + [H] | 455.0
C-H: C#CC1[CH]CCC(NC(C)=O)O1 + [H] | 423.2
C-H: C#CC1CC[CH]C(NC(C)=O)O1 + [H] | 422.6
C-H: C#CC1C[CH]CC(NC(C)=O)O1 + [H] | 416.2
C-H: C#CC1CCCC(NC([CH2])=O)O1 + [H] | 414.2
C-N: C#CC1CCC[CH]O1 + CC([NH])=O | 405.8
C-N: C#CC1CCCC([NH])O1 + C[C]=O | 400.4
C-H: C#CC1CCC[C](NC(C)=O)O1 + [H] | 394.4
C-C: C#CC1CCCC(N[C]=O)O1 + [CH3] | 370.3
C-H: C#C[C]1CCCC(NC(C)=O)O1 + [H] | 363.0